Bond dissociation enthalpy by substituent (computed, gas phase, 298.15 K, ±2 kJ/mol):

{"substituent": "methoxy", "molecule": "C=CCC(C=C)OC(=O)COC", "product": "C=CCC([O])C=C + COC[C]=O", "bond_dissociation_enthalpy_kj_per_mol": 417.8}
{"substituent": "methylthio", "molecule": "C=CCC(C=C)OC(=O)CSC", "product": "C=CCC([O])C=C + CSC[C]=O", "bond_dissociation_enthalpy_kj_per_mol": 420.2}
{"substituent": "H", "molecule": "C=CCC(C=C)OC(C)=O", "product": "C=CCC([O])C=C + C[C]=O", "bond_dissociation_enthalpy_kj_per_mol": 420.8}
{"substituent": "acetyl", "molecule": "C=CCC(C=C)OC(=O)CC(C)=O", "product": "C=CCC([O])C=C + CC(=O)C[C]=O", "bond_dissociation_enthalpy_kj_per_mol": 421.3}
{"substituent": "phenyl", "molecule": "C=CCC(C=C)OC(=O)Cc1ccccc1", "product": "C=CCC([O])C=C + O=[C]Cc1ccccc1", "bond_dissociation_enthalpy_kj_per_mol": 426.5}
{"substituent": "2-thienyl", "molecule": "C=CCC(C=C)OC(=O)Cc1cccs1", "product": "C=CCC([O])C=C + O=[C]Cc1cccs1", "bond_dissociation_enthalpy_kj_per_mol": 426.8}

{"substituent": "mercapto", "molecule": "OCCCCCS", "product": "OCCC[CH]CS + [H]", "bond_dissociation_enthalpy_kj_per_mol": 397.6}
{"substituent": "hydroxymethyl", "molecule": "OCCCCCCO", "product": "OCC[CH]CCCO + [H]", "bond_dissociation_enthalpy_kj_per_mol": 398.9}
{"substituent": "methylsulfonyl", "molecule": "CS(=O)(=O)CCCCCO", "product": "CS(=O)(=O)C[CH]CCCO + [H]", "bond_dissociation_enthalpy_kj_per_mol": 401.0}
{"substituent": "bromo", "molecule": "OCCCCCBr", "product": "OCCC[CH]CBr + [H]", "bond_dissociation_enthalpy_kj_per_mol": 401.2}
{"substituent": "formyl", "molecule": "O=CCCCCCO", "product": "O=CC[CH]CCCO + [H]", "bond_dissociation_enthalpy_kj_per_mol": 403.2}
{"substituent": "aminomethyl", "molecule": "NCCCCCCO", "product": "NCC[CH]CCCO + [H]", "bond_dissociation_enthalpy_kj_per_mol": 403.6}
{"substituent": "carboxy", "molecule": "O=C(O)CCCCCO", "product": "O=C(O)C[CH]CCCO + [H]", "bond_dissociation_enthalpy_kj_per_mol": 405.7}
{"substituent": "carbamoyl", "molecule": "NC(=O)CCCCCO", "product": "NC(=O)C[CH]CCCO + [H]", "bond_dissociation_enthalpy_kj_per_mol": 406.5}
{"substituent": "acetamido", "molecule": "CC(=O)NCCCCCO", "product": "CC(=O)NC[CH]CCCO + [H]", "bond_dissociation_enthalpy_kj_per_mol": 406.6}
{"substituent": "acetyl", "molecule": "CC(=O)CCCCCO", "product": "CC(=O)C[CH]CCCO + [H]", "bond_dissociation_enthalpy_kj_per_mol": 407.6}
{"substituent": "benzyl", "molecule": "OCCCCCCc1ccccc1", "product": "OCCC[CH]CCc1ccccc1 + [H]", "bond_dissociation_enthalpy_kj_per_mol": 408.2}
{"substituent": "methoxy", "molecule": "COCCCCCO", "product": "COC[CH]CCCO + [H]", "bond_dissociation_enthalpy_kj_per_mol": 408.5}
{"substituent": "dimethylamino", "molecule": "CN(C)CCCCCO", "product": "CN(C)C[CH]CCCO + [H]", "bond_dissociation_enthalpy_kj_per_mol": 408.7}
{"substituent": "chloro", "molecule": "OCCCCCCl", "product": "OCCC[CH]CCl + [H]", "bond_dissociation_enthalpy_kj_per_mol": 409.7}
{"substituent": "methylthio", "molecule": "CSCCCCCO", "product": "CSC[CH]CCCO + [H]", "bond_dissociation_enthalpy_kj_per_mol": 410.1}
{"substituent": "hydroxy", "molecule": "OCCCCCO", "product": "OC[CH]CCCO + [H]", "bond_dissociation_enthalpy_kj_per_mol": 410.3}
{"substituent": "methoxycarbonyl", "molecule": "COC(=O)CCCCCO", "product": "COC(=O)C[CH]CCCO + [H]", "bond_dissociation_enthalpy_kj_per_mol": 410.7}
{"substituent": "tert-butyl", "molecule": "CC(C)(C)CCCCCO", "product": "CC(C)(C)C[CH]CCCO + [H]", "bond_dissociation_enthalpy_kj_per_mol": 411.7}
{"substituent": "isopropyl", "molecule": "CC(C)CCCCCO", "product": "CC(C)C[CH]CCCO + [H]", "bond_dissociation_enthalpy_kj_per_mol": 412.1}
{"substituent": "ethyl", "molecule": "CCCCCCCO", "product": "CCC[CH]CCCO + [H]", "bond_dissociation_enthalpy_kj_per_mol": 413.3}
{"substituent": "cyclopropyl", "molecule": "OCCCCCC1CC1", "product": "OCCC[CH]CC1CC1 + [H]", "bond_dissociation_enthalpy_kj_per_mol": 413.9}
{"substituent": "acetoxy", "molecule": "CC(=O)OCCCCCO", "product": "CC(=O)OC[CH]CCCO + [H]", "bond_dissociation_enthalpy_kj_per_mol": 415.3}
{"substituent": "vinyl", "molecule": "C=CCCCCCO", "product": "C=CC[CH]CCCO + [H]", "bond_dissociation_enthalpy_kj_per_mol": 415.7}
{"substituent": "nitro", "molecule": "O=[N+]([O-])CCCCCO", "product": "O=[N+]([O-])C[CH]CCCO + [H]", "bond_dissociation_enthalpy_kj_per_mol": 416.7}
{"substituent": "fluoro", "molecule": "OCCCCCF", "product": "OCCC[CH]CF + [H]", "bond_dissociation_enthalpy_kj_per_mol": 417.4}
{"substituent": "trifluoromethyl", "molecule": "OCCCCCC(F)(F)F", "product": "OCCC[CH]CC(F)(F)F + [H]", "bond_dissociation_enthalpy_kj_per_mol": 418.2}
{"substituent": "cyano", "molecule": "N#CCCCCCO", "product": "N#CC[CH]CCCO + [H]", "bond_dissociation_enthalpy_kj_per_mol": 418.5}
{"substituent": "ethynyl", "molecule": "C#CCCCCCO", "product": "C#CC[CH]CCCO + [H]", "bond_dissociation_enthalpy_kj_per_mol": 419.5}

{"substituent": "bromo", "molecule": "COc1ccc(CCCBr)cc1", "product": "[CH2]c1ccc(OC)cc1 + [CH2]CBr", "bond_dissociation_enthalpy_kj_per_mol": 318.5}
{"substituent": "H", "molecule": "CCCc1ccc(OC)cc1", "product": "[CH2]C + [CH2]c1ccc(OC)cc1", "bond_dissociation_enthalpy_kj_per_mol": 319.0}
{"substituent": "methylsulfinyl", "molecule": "COc1ccc(CCCS(C)=O)cc1", "product": "[CH2]c1ccc(OC)cc1 + [CH2]CS(C)=O", "bond_dissociation_enthalpy_kj_per_mol": 320.1}
{"substituent": "carboxy", "molecule": "COc1ccc(CCCC(=O)O)cc1", "product": "[CH2]c1ccc(OC)cc1 + [CH2]CC(=O)O", "bond_dissociation_enthalpy_kj_per_mol": 325.1}
{"substituent": "chloro", "molecule": "COc1ccc(CCCCl)cc1", "product": "[CH2]c1ccc(OC)cc1 + [CH2]CCl", "bond_dissociation_enthalpy_kj_per_mol": 325.7}
{"substituent": "carbamoyl", "molecule": "COc1ccc(CCCC(N)=O)cc1", "product": "[CH2]c1ccc(OC)cc1 + [CH2]CC(N)=O", "bond_dissociation_enthalpy_kj_per_mol": 326.8}
{"substituent": "2-thienyl", "molecule": "COc1ccc(CCCc2cccs2)cc1", "product": "[CH2]c1ccc(OC)cc1 + [CH2]Cc1cccs1", "bond_dissociation_enthalpy_kj_per_mol": 328.6}